## Proton affinities, computed (gas phase, 298.15 K, from a machine-learned potential, ±1.9 kJ/mol)

### NCNc1cccnc1

ion formed        atom  proton affinity (kJ/mol)
NCNc1ccc[nH+]c1   N     975.0
NC[NH2+]c1cccnc1  N     905.7
[NH3+]CNc1cccnc1  N     900.6

### OB(O)c1cnsc1

ion formed         atom  proton affinity (kJ/mol)
OB(O)c1c[nH+]sc1   N     905.6
OB([OH2+])c1cnsc1  O     749.1

### O=CC1CCCOC1

ion formed       atom  proton affinity (kJ/mol)
O=CC1CCC[OH+]C1  O     853.1

### C=CC=CC(=O)CCl

ion formed          atom  proton affinity (kJ/mol)
C=CC=CC(=[OH+])CCl  O     861.8

### CC12CCCC1OCN2

ion formed          atom  proton affinity (kJ/mol)
CC12CCCC1OC[NH2+]2  N     933.4

### COCC(=O)N(C)CO

ion formed          atom  proton affinity (kJ/mol)
COCC(=[OH+])N(C)CO  O     912.9

### N#CC1CCSC1

ion formed      atom  proton affinity (kJ/mol)
N#CC1CC[SH+]C1  S     805.7
[NH+]#CC1CCSC1  N     797.6

### CC(=O)NCCF

ion formed      atom  proton affinity (kJ/mol)
CC(=[OH+])NCCF  O     888.2